Reaction enthalpies from bond strengths, computed (gas phase, 298.15 K, bond dissociation enthalpies in kJ/mol, from a machine-learned potential, ±1.6 kJ/mol)

fluoroacetylene, C#CF + hydrogen chloride, Cl → chloroacetylene, C#CCl + hydrogen fluoride, F; broken C-F in fluoroacetylene, C#CF 542, Cl-H in hydrogen chloride, Cl 431; formed C-Cl in chloroacetylene, C#CCl 459, F-H in hydrogen fluoride, F 570; ΔH 973 - 1029 = -56 kJ/mol